Enthalpies of isomers of C6H14O4S2 (computed, gas phase, 298.15 K, ±0.5 kcal/mol)

isomer	enthalpy above the lowest of these (kcal/mol)
C[C@H](CCS(C)(=O)=O)S(C)(=O)=O	0.0
CS(=O)(=O)CCCCS(C)(=O)=O	0.4
CC(CS(C)(=O)=O)CS(C)(=O)=O	1.2
CC(C)(CS(C)(=O)=O)S(C)(=O)=O	1.4
COC(CS(C)(=O)=O)(OC)SC	21.6